Geometry and vibrations of CC(C)(C)CC#CF, C7H11F, calculated (gas phase, Å, at the energy minimum)

19
C7H11F
F -2.8169 -1.4318 -2.9630
C -0.7814 -1.1190 -1.5783
H -0.9468 0.5581 2.0619
H 1.5339 1.0149 1.8562
H -0.6534 -1.1574 1.7642
H -1.8075 -0.2723 0.7618
C -1.7663 -1.2681 -2.2443
C 1.5898 0.2544 1.0769
C -0.8531 -0.1988 1.2825
H 2.4105 0.5171 0.4077
H 0.6744 -1.8651 -0.2747
H 1.2516 -0.6619 -1.4139
H -0.9711 1.4773 -0.8897
H -0.1080 2.2959 0.4165
C 0.2690 0.1700 0.3178
H 1.8296 -0.6981 1.5519
C 0.4166 -0.9206 -0.7588
H 0.7608 1.7921 -1.0357
C -0.0316 1.5133 -0.3391

Frequencies (harmonic, cm-1): 66, 89, 208, 249, 267, 276, 280, 318, 331, 356, 380, 391, 402, 505, 756, 800, 901, 936, 954, 956, 964, 1054, 1066, 1198, 1237, 1268, 1286, 1325, 1362, 1404, 1405, 1431, 1478, 1486, 1492, 1494, 1513, 1513, 1524, 2400, 3024, 3027, 3030, 3034, 3075, 3099, 3102, 3102, 3108, 3113, 3116
Zero-point energy: 101.7 kcal/mol
Entropy at 298.15 K (vibrations below 60 cm^-1 counted as 60): 394.6 J/(mol K)
Rotational constants (GHz): 4.244, 0.937, 0.926